Conformers (calculated, gas phase, atoms numbered as in the SMILES, hydrogens last, machine-learned potential, ±0.004 eV):

c1ccc2oc(NC[C@@H]3C[C@@H]4CCC[C@@H]5CCCN[C@@]534)nc2c1

conformer,shape,ΔE (eV)
1,O5-C6-N7-C8 166°; C6-N7-C8-C9 -73°; N7-C8-C9-C10 -65°,0.000
2,O5-C6-N7-C8 -168°; C6-N7-C8-C9 91°; N7-C8-C9-C10 -56°,0.006
3,O5-C6-N7-C8 -29°; C6-N7-C8-C9 -69°; N7-C8-C9-C10 -65°,0.055
4,O5-C6-N7-C8 27°; C6-N7-C8-C9 64°; N7-C8-C9-C10 -169°,0.066
5,O5-C6-N7-C8 25°; C6-N7-C8-C9 -162°; N7-C8-C9-C10 -168°,0.095

c1ccc2oc(NC[C@@H]3C[C@@H]4CCC[C@@H]5CCCN[C@]534)nc2c1

conformer,shape,ΔE (eV)
1,O5-C6-N7-C8 -173°; C6-N7-C8-C9 -158°; N7-C8-C9-C10 -177°; C10 on C11 equatorial; C16 on C15 equatorial; N19 on C20 axial; C9 on C20 equatorial; C14 on C15 axial; C9 on C20 axial; C11 on C20 equatorial,0.000
2,O5-C6-N7-C8 33°; C6-N7-C8-C9 79°; N7-C8-C9-C10 -61°; C10 on C11 equatorial; C16 on C15 equatorial; N19 on C20 axial; C9 on C20 equatorial; C14 on C15 axial; C9 on C20 axial; C11 on C20 equatorial,0.059
3,O5-C6-N7-C8 -170°; C6-N7-C8-C9 -180°; N7-C8-C9-C10 46°; hydrogen bond N7-H···N19 2.05 Å,0.086
4,O5-C6-N7-C8 -25°; C6-N7-C8-C9 175°; N7-C8-C9-C10 -62°; C10 on C11 equatorial; C16 on C15 equatorial; N19 on C20 axial; C9 on C20 equatorial; C14 on C15 axial; C9 on C20 axial; C11 on C20 equatorial,0.095
5,O5-C6-N7-C8 24°; C6-N7-C8-C9 174°; N7-C8-C9-C10 47°; hydrogen bond N7-H···N19 2.03 Å,0.144